**Electron affinities of radicals, calculated (isolated molecules, 298.15 K, ±3 kJ/mol)**

| radical | anion | electron affinity (kJ/mol) |
| --- | --- | --- |
| C[N]C1CCCc2ccccc2C1 | C[N-]C1CCCc2ccccc2C1 | 93 |
| CNC1CCN(C(C)c2ccn[nH]2)C[N]1 | CNC1CCN(C(C)c2ccn[nH]2)C[N-]1 | 155 |
| CNC1CCN(C(C)C2=CC=N[N]2)CN1 | CNC1CCN(C(C)c2ccn[n-]2)CN1 | 298 |